**Computed tautomers (gas phase, 298.15 K, from a machine-learned potential, ±3 kJ/mol)**

| tautomer A | tautomer B | ΔH (A to B) (kJ/mol) | ΔG (A to B) (kJ/mol) | B at equilibrium (%) |
| --- | --- | --- | --- | --- |
| CC(=O)NCCC(Cl)c1ccc([N+](=O)[O-])cc1 | CC(O)=NCCC(Cl)c1ccc([N+](=O)[O-])cc1 | 60.9 | 58.9 | <1 |
| CC(=O)NCCC(Cl)c1ccc([N+](=O)[O-])cc1 | C=C(O)NCCC(Cl)c1ccc([N+](=O)[O-])cc1 | 109.0 | 111.3 | <1 |
| CC(=O)OC(Cl)CCF | C=C(O)OC(Cl)CCF | 106.6 | 109.1 | <1 |
| CC(=O)OC(Cl)CCc1ccco1 | C=C(O)OC(Cl)CCc1ccco1 | 107.2 | 112.0 | <1 |